# Enthalpies of isomers of C11H12N2O2 (calculated, isolated molecules, 298.15 K, ±1 kJ/mol)

isomer	ΔH relative to the lowest isomer listed (kJ/mol)
CC(=O)C[C@@H]1C(=O)N[C@@H]1c1ccncc1	0
CC(=O)C[C@@H]1C(=O)N[C@H]1c1ccncc1	4